## Bond lengths and angles, computed (gas phase, atoms numbered as in the SMILES, hydrogens last)

### CNc1nnnc(NC(=O)c2c[nH]nn2)c1CCC(=O)O

bond	length (Å)
C1-N2	1.452
N2-C3	1.354
C3:N4	1.346
N4:N5	1.317
N5:N6	1.307
N6:C7	1.347
C7-N8	1.409
N8-C9	1.368
C9=O10	1.217
C9-C11	1.476
C11:C12	1.371
C12:N13	1.345
N13:N14	1.345
N14:N15	1.297
C7:C16	1.377
C16-C17	1.503
C17-C18	1.527
C18-C19	1.502
C19=O20	1.208
C19-O21	1.341
C16:C3	1.413
N15:C11	1.362

angle	value (degrees)
C1-N2-C3	120.1
N2-C3-N4	116.2
N2-C3-C16	121.9
N4-C3-C16	121.9
C3-N4-N5	120.2
N4-N5-N6	121.8
N5-N6-C7	119.3
N6-C7-N8	112.0
N6-C7-C16	124.0
N8-C7-C16	124.0
C7-N8-C9	125.0
N8-C9-O10	125.5
N8-C9-C11	113.0
O10-C9-C11	121.5

### CSCC(=O)Cc1ccccc1

bond	length (Å)
C1-S2	1.802
S2-C3	1.811
C3-C4	1.509
C4=O5	1.213
C4-C6	1.515
C6-C7	1.510
C7:C8	1.393
C8:C9	1.392
C9:C10	1.389
C10:C11	1.392
C11:C12	1.389
C12:C7	1.396

angle	value (degrees)
C1-S2-C3	99.2
S2-C3-C4	108.5
C3-C4-O5	121.1
C3-C4-C6	116.8
O5-C4-C6	122.2
C4-C6-C7	109.3
C6-C7-C8	121.3
C6-C7-C12	119.7
C8-C7-C12	119.0
C7-C8-C9	120.6
C8-C9-C10	120.1
C9-C10-C11	119.7
C10-C11-C12	120.1
C11-C12-C7	120.5

### C[Si](C)(C)[C@@H]1CC[C@@H]2C[C@@H](C(F)(F)F)CC[C@H]2C1

bond	length (Å)
C1-Si2	1.870
Si2-C3	1.872
Si2-C4	1.870
Si2-C5	1.880
C5-C6	1.531
C6-C7	1.535
C7-C8	1.538
C8-C9	1.528
C9-C10	1.530
C10-C11	1.512
C11-F12	1.342
C11-F13	1.342
C11-F14	1.342
C10-C15	1.531
C15-C16	1.524
C16-C17	1.526
C17-C18	1.539
C18-C5	1.542
C17-C8	1.527

angle	value (degrees)
C1-Si2-C3	109.6
C1-Si2-C4	109.5
C1-Si2-C5	109.3
C3-Si2-C4	109.2
C3-Si2-C5	109.6
C4-Si2-C5	109.7
Si2-C5-C6	113.4
Si2-C5-C18	112.0
C6-C5-C18	109.1
C5-C6-C7	110.9
C6-C7-C8	112.9
C7-C8-C9	109.6
C7-C8-C17	110.5
C9-C8-C17	111.8